Distorted molecules, calculated forces (eV/Å, ±0.009) and positions (Å). Atoms in the order of the SMILES, hydrogens last

C=CC[C@@H](/C=C\C(N)=O)OC=C

Energy above the relaxed shape: 1.214 eV

atom Fx Fy Fz x y z
C1 0.017 -0.016 0.035 3.287 -0.106 -1.339
C2 -0.028 0.044 0.007 2.276 0.759 -1.353
C3 0.167 -0.015 -0.085 1.397 1.020 -0.168
C4 1.651 -1.593 -1.445 -0.033 0.540 -0.403
C5 -3.848 9.152 -3.268 -0.782 0.604 0.809
C6 0.220 -4.121 4.204 -1.017 0.019 1.888
C7 -0.081 -0.528 0.800 -0.337 -1.289 2.053
N8 0.090 -0.150 -0.020 -0.748 -2.004 3.137
O9 -0.045 0.063 -0.037 0.531 -1.700 1.301
O10 -0.185 -0.024 0.653 -0.538 1.304 -1.501
C11 -0.097 -0.031 0.007 -1.678 0.853 -2.078
C12 0.041 0.031 -0.007 -2.407 -0.214 -1.743
H13 0.009 -0.002 -0.014 3.890 -0.279 -2.218
H14 -0.003 0.007 -0.013 3.530 -0.669 -0.447
H15 0.002 0.001 -0.003 2.040 1.299 -2.261
H16 0.021 -0.002 -0.014 1.780 0.494 0.705
H17 -0.040 -0.007 0.011 1.364 2.089 0.055
H18 0.352 -0.092 -0.534 -0.014 -0.517 -0.667
H19 1.785 -2.930 -0.009 -1.440 1.725 0.772
H20 0.002 0.238 -0.300 -1.661 0.351 2.692
H21 -0.002 -0.002 0.002 -1.547 -1.730 3.673
H22 -0.023 -0.009 0.033 -0.381 -2.932 3.249
H23 0.008 0.000 -0.004 -1.959 1.497 -2.899
H24 0.000 -0.012 -0.007 -3.289 -0.427 -2.325
H25 -0.012 -0.004 0.008 -2.160 -0.874 -0.928

C(=C(/Oc1ccccc1)C1CC1)/c1ccccc1

Energy above the relaxed shape: 0.649 eV

atom Fx Fy Fz x y z
C1 2.767 1.101 -2.236 -0.823 -0.195 1.691
C2 -0.167 -0.159 0.734 -0.409 1.001 1.182
O3 -0.639 0.164 1.352 0.697 1.153 0.332
C4 -0.190 -0.844 -1.249 0.534 0.860 -0.973
C5 -1.210 0.514 2.187 1.710 0.981 -1.760
C6 1.003 -0.404 -1.609 1.624 0.670 -3.076
C7 -0.899 0.158 1.600 0.471 0.190 -3.688
C8 0.861 0.350 -0.050 -0.676 0.048 -2.880
C9 2.648 0.651 -1.224 -0.680 0.369 -1.514
C10 -1.931 -1.794 0.703 -1.044 2.297 1.563
C11 3.236 -0.031 -2.154 -0.281 3.514 1.759
C12 -1.136 0.858 2.612 -1.174 3.385 0.528
C13 -0.846 -0.497 0.221 -0.226 -1.498 1.370
C14 0.860 1.800 0.412 1.071 -1.719 0.902
C15 0.463 0.664 -0.597 1.546 -2.991 0.684
C16 -0.782 -2.051 0.086 0.721 -4.063 0.829
C17 0.454 1.647 0.156 -0.593 -3.921 1.285
C18 0.430 -0.364 -0.173 -1.051 -2.626 1.566
H19 -1.580 -0.112 1.223 -1.646 -0.145 2.310
H20 -0.331 -0.293 -0.552 2.599 1.363 -1.239
H21 -0.032 0.076 -0.210 2.538 0.743 -3.651
H22 0.056 -0.088 -0.432 0.439 -0.067 -4.722
H23 -0.681 -0.297 -0.263 -1.570 -0.306 -3.327
H24 -1.223 -0.207 0.766 -1.523 0.266 -0.912
H25 0.974 0.064 -1.007 -1.911 2.163 2.273
H26 -1.578 0.158 0.456 0.829 3.431 1.517
H27 -0.549 0.796 0.901 -0.492 4.180 2.536
H28 0.254 -0.295 -0.242 -2.091 3.973 0.572
H29 0.853 -0.192 -1.599 -0.744 3.230 -0.397
H30 -0.862 -0.834 0.057 1.780 -0.862 0.789
H31 0.067 -0.148 0.068 2.555 -3.104 0.316
H32 -0.085 0.243 0.154 1.090 -5.059 0.583
H33 -0.189 -0.700 -0.116 -1.253 -4.730 1.483
H34 -0.017 0.066 0.024 -2.058 -2.493 1.938